Reaction enthalpies from bond strengths (calculated, isolated molecules, 298.15 K, bond dissociation enthalpies in kcal/mol, ±0.6 kcal/mol)

CC(C)(C)c1cccc2cc(CO)[nH]c12 + Cl -> CC(C)(C)c1cc(Cl)cc2cc(CO)[nH]c12 + [H][H]: ΔH 14.2 kcal/mol
  broken: C-H in CC(C)(C)c1cccc2cc(CO)[nH]c12 112.8, Cl-H in Cl 103.0
  formed: C-Cl in CC(C)(C)c1cc(Cl)cc2cc(CO)[nH]c12 97.5, H-H in [H][H] 104.1

CC(C)(C)c1cccc2cc(N)[nH]c12 + BrBr -> Nc1cc2cccc(Br)c2[nH]1 + CC(C)(C)Br: ΔH -11.6 kcal/mol
  broken: C-C in CC(C)(C)c1cccc2cc(N)[nH]c12 98.1, Br-Br in BrBr 46.0
  formed: C-Br in Nc1cc2cccc(Br)c2[nH]1 84.6, C-Br in CC(C)(C)Br 71.1